**Computed bonds broken and formed (isolated molecules, 298.15 K, bond dissociation enthalpies in kcal/mol, ±0.5 kcal/mol)**

CCN1CCC(O)CC1=O + ClCl → Cl + CCN1CCC(O)(Cl)CC1=O; broken H-C in CCN1CCC(O)CC1=O 94.9, Cl-Cl in ClCl 57.8; formed H-Cl in Cl 103.0, C-Cl in CCN1CCC(O)(Cl)CC1=O 84.6; ΔH 152.7 - 187.6 = -34.9 kcal/mol